# Computed conformers (gas phase, atoms numbered as in the SMILES, hydrogens last, ±0.4 kJ/mol)

## C#CN(C(=O)O)c1cc(C)nc([P@@](C)[C@@H](OC)[C@@H](O)C#N)n1

{"conformer": "1", "shape": "C2-N3-C4-O5 0°; N3-C4-O6-H24 1°; C2-N3-C7-C8 -2°; N11-C12-P13-C14 -161°; C12-P13-C15-O16 171°; hydrogen bond O6-H···N22 1.62 Å", "delta_e_kj_per_mol": 0.0}
{"conformer": "2", "shape": "C2-N3-C4-O5 -164°; N3-C4-O6-H24 -178°; C2-N3-C7-C8 38°; N11-C12-P13-C14 43°; C12-P13-C15-O16 175°; hydrogen bond O19-H···O5 1.92 Å", "delta_e_kj_per_mol": 3.7}
{"conformer": "3", "shape": "C2-N3-C4-O5 0°; N3-C4-O6-H24 0°; C2-N3-C7-C8 -1°; N11-C12-P13-C14 -163°; C12-P13-C15-O16 -42°; hydrogen bond O6-H···N22 1.62 Å", "delta_e_kj_per_mol": 5.6}
{"conformer": "4", "shape": "C2-N3-C4-O5 -177°; N3-C4-O6-H24 -180°; C2-N3-C7-C8 -165°; N11-C12-P13-C14 31°; C12-P13-C15-O16 167°; hydrogen bond O19-H···O16 2.14 Å", "delta_e_kj_per_mol": 13.4}
{"conformer": "5", "shape": "C2-N3-C4-O5 1°; N3-C4-O6-H24 1°; C2-N3-C7-C8 -2°; N11-C12-P13-C14 37°; C12-P13-C15-O16 80°; hydrogen bond O6-H···O16 2.28 Å; hydrogen bond O6-H···N22 1.69 Å", "delta_e_kj_per_mol": 13.7}

## C#CN(C(=O)c1ccccc1)[C@@H]1CC[C@H](NC)CO1

{"conformer": "1", "shape": "C2-N3-C4-O5 159°; N3-C4-C6-C7 144°; C2-N3-C12-C13 51°; C14-C15-N16-C17 165°; N3 on C12 equatorial; N16 on C15 axial", "delta_e_kj_per_mol": 0.0}
{"conformer": "2", "shape": "C2-N3-C4-O5 -10°; N3-C4-C6-C7 138°; C2-N3-C12-C13 42°; C14-C15-N16-C17 165°; N3 on C12 equatorial; N16 on C15 axial", "delta_e_kj_per_mol": 7.4}
{"conformer": "3", "shape": "C2-N3-C4-O5 149°; N3-C4-C6-C7 -35°; C2-N3-C12-C13 140°; C14-C15-N16-C17 69°; N3 on C12 axial; N16 on C15 equatorial", "delta_e_kj_per_mol": 11.7}
{"conformer": "4", "shape": "C2-N3-C4-O5 -10°; N3-C4-C6-C7 138°; C2-N3-C12-C13 41°; C14-C15-N16-C17 79°; N3 on C12 equatorial; N16 on C15 axial", "delta_e_kj_per_mol": 12.9}
{"conformer": "5", "shape": "C2-N3-C4-O5 -160°; N3-C4-C6-C7 -144°; C2-N3-C12-C13 83°; C14-C15-N16-C17 69°; N3 on C12 axial; N16 on C15 equatorial", "delta_e_kj_per_mol": 16.4}

## C#CN(C(=O)c1cccnn1)c1ncnnc1OC

{"conformer": "1", "shape": "C2-N3-C4-O5 8°; N3-C4-C6-C7 -156°; C2-N3-C12-N13 -120°; N16-C17-O18-C19 -1°", "delta_e_kj_per_mol": 0.0}
{"conformer": "2", "shape": "C2-N3-C4-O5 13°; N3-C4-C6-C7 -161°; C2-N3-C12-N13 43°; N16-C17-O18-C19 2°", "delta_e_kj_per_mol": 0.0}
{"conformer": "3", "shape": "C2-N3-C4-O5 150°; N3-C4-C6-C7 149°; C2-N3-C12-N13 -33°; N16-C17-O18-C19 -3°", "delta_e_kj_per_mol": 6.9}